Reaction enthalpies from bond strengths (computed, gas phase, 298.15 K, bond dissociation enthalpies in kcal/mol, from a machine-learned potential, ±0.5 kcal/mol)

CC(C)CC(C)C[N+](=O)[O-] + OO → CC(CO)C[N+](=O)[O-] + CC(C)O
Broken: C-C in CC(C)CC(C)C[N+](=O)[O-] 87.6, O-O in OO 50.1
Formed: C-O in CC(CO)C[N+](=O)[O-] 95.8, C-O in CC(C)O 95.4
ΔH = 137.7 - 191.2 = -53.5 kcal/mol

CC(CBr)CBr + O → CC(CO)CBr + Br
Broken: C-Br in CC(CBr)CBr 71.8, O-H in O 118.6
Formed: C-O in CC(CO)CBr 95.1, Br-H in Br 87.2
ΔH = 190.4 - 182.3 = 8.1 kcal/mol

CC(CBr)CC(=O)O + Cl → CCl + O=C(O)CCCBr
Broken: C-C in CC(CBr)CC(=O)O 87.1, Cl-H in Cl 103.0
Formed: C-Cl in CCl 83.6, C-H in O=C(O)CCCBr 97.5
ΔH = 190.1 - 181.1 = 9.0 kcal/mol

CC(CBr)CC(C)(C)C + BrBr → CC(C)(C)Br + CC(CBr)CBr
Broken: C-C in CC(CBr)CC(C)(C)C 84.5, Br-Br in BrBr 46.0
Formed: C-Br in CC(C)(C)Br 71.1, C-Br in CC(CBr)CBr 71.8
ΔH = 130.5 - 142.9 = -12.4 kcal/mol

CC(CBr)CC(N)=O + ClCl → NC(=O)CCl + CC(Cl)CBr
Broken: C-C in CC(CBr)CC(N)=O 83.2, Cl-Cl in ClCl 57.8
Formed: C-Cl in NC(=O)CCl 80.2, C-Cl in CC(Cl)CBr 81.2
ΔH = 141.0 - 161.4 = -20.4 kcal/mol

CC(CBr)CC1CC1 + C → CCC(C)CC1CC1 + Br
Broken: C-Br in CC(CBr)CC1CC1 72.7, C-H in C 104.7
Formed: C-C in CCC(C)CC1CC1 89.1, Br-H in Br 87.2
ΔH = 177.4 - 176.3 = 1.1 kcal/mol